A distorted molecule, calculated positions (Å), relaxed positions (Å), forces (eV/Å, ±0.009) and work on the way back, half of force times distance (eV). Atoms in the order of the SMILES, hydrogens last

NC(=O)/C=C(\O)CB(O)O

18
positions, relaxed positions, forces, work
N -1.964 2.846 -0.892 -1.742 2.857 -0.873 32.129 14.587 -11.263 3.540
C -0.567 2.128 -0.881 -0.643 2.072 -0.807 -3.324 -2.362 1.256 0.239
O 0.594 2.595 -0.980 0.479 2.544 -1.050 -3.531 0.036 -0.244 0.211
C -0.860 0.625 -0.598 -0.842 0.674 -0.457 5.722 1.732 -0.009 0.093
C 0.250 -0.190 -0.316 0.221 -0.164 -0.384 0.792 3.805 -2.671 0.129
O 1.529 0.231 -0.665 1.469 0.254 -0.624 -2.057 0.708 0.705 0.084
C 0.276 -1.530 0.094 0.139 -1.602 -0.013 -7.190 -2.607 -0.956 0.638
B 0.828 -1.989 1.370 1.010 -1.988 1.271 8.115 5.314 -1.506 0.816
O 0.637 -2.932 2.177 0.649 -3.014 2.091 -2.787 -4.127 2.171 0.059
O 2.181 -1.339 1.497 2.156 -1.346 1.582 -3.921 -6.274 5.474 0.304
H -1.553 3.806 -1.130 -1.617 3.833 -1.062 -2.914 -1.507 0.913 0.104
H -2.576 2.495 -0.642 -2.645 2.516 -0.605 -23.901 -12.936 9.735 0.869
H -1.755 0.294 -0.261 -1.832 0.295 -0.260 -2.827 -0.623 0.640 0.109
H 1.357 1.208 -0.811 1.389 1.224 -0.847 0.889 -0.440 -0.214 0.015
H 0.429 -2.190 -0.703 0.545 -2.183 -0.848 1.783 -0.898 -1.425 0.204
H -0.856 -1.886 0.031 -0.906 -1.890 0.101 1.130 0.956 0.716 -0.005
H -0.161 -3.398 1.842 -0.173 -3.432 1.839 0.691 0.044 0.973 -0.006
H 2.425 -0.709 0.952 2.347 -0.647 0.948 1.202 4.591 -4.295 0.104

Sum of the work: 7.504 eV. Energy above the relaxed shape: 6.997 eV